Geometry, computed (isolated molecules, Å, at the energy minimum)

C=CCC(=O)O[C@@H](C)CC#N, C8H11NO2:

22
C8H11NO2
C 0.7964 -3.1906 2.3997
C -0.1969 -2.3697 2.0688
C -0.0028 -0.9118 1.8022
C -0.5763 -0.4850 0.4756
O -1.3100 -1.1401 -0.2189
O -0.1698 0.7617 0.1624
C -0.6626 1.2938 -1.0791
C -0.5092 2.7930 -0.9944
C 0.1067 0.6731 -2.2449
C 1.5386 0.9628 -2.1729
N 2.6662 1.2057 -2.1019
H 1.8155 -2.8363 2.4824
H 0.6163 -4.2374 2.5941
H -1.2068 -2.7473 1.9764
H 1.0504 -0.6351 1.8294
H -0.5030 -0.3057 2.5628
H -1.7072 1.0052 -1.1845
H -0.8815 3.2556 -1.9074
H -1.0762 3.1804 -0.1518
H 0.5376 3.0633 -0.8664
H -0.2836 1.0691 -3.1825
H -0.0417 -0.4048 -2.2493

Rotational constants (GHz): 1.853, 0.590, 0.522

Fc1ccc(Nc2cnccn2)s1, C8H6FN3S:

19
C8H6FN3S
F -1.2782 3.4312 2.8992
C -1.4028 2.4193 2.0480
C -2.3044 2.3235 1.0408
C -2.1410 1.0957 0.3325
C -1.1403 0.3148 0.8238
N -0.7264 -0.9341 0.3481
C 0.4522 -1.1021 -0.3574
C 1.1019 -0.0307 -0.9957
N 2.2091 -0.2140 -1.6984
C 2.6793 -1.4658 -1.7705
C 2.0355 -2.5151 -1.1379
N 0.9195 -2.3442 -0.4245
S -0.3476 1.0706 2.1862
H -3.0341 3.0840 0.8184
H -2.7392 0.7939 -0.5132
H -0.9984 -1.7548 0.8662
H 0.7090 0.9749 -0.9284
H 3.5827 -1.6238 -2.3415
H 2.4232 -3.5232 -1.1958

Rotational constants (GHz): 2.019, 0.358, 0.348

O=C1CC[C@@H](S)N1, C4H7NOS:

14
C4H7NOS
O -1.8282 1.4453 -1.2513
C -1.0194 0.6968 -0.7536
C 0.4693 0.6166 -1.0461
C 0.9247 -0.6516 -0.3280
C -0.1141 -0.8356 0.7898
S 0.3637 -0.1042 2.3987
N -1.2897 -0.2437 0.2097
H 0.6449 0.6100 -2.1175
H 0.9330 1.5166 -0.6400
H 0.8556 -1.5041 -1.0031
H 1.9337 -0.6022 0.0679
H -0.2750 -1.8847 1.0296
H 0.5631 1.1359 1.9341
H -2.1617 -0.1952 0.7096

Rotational constants (GHz): 4.161, 1.558, 1.348

CC(C)c1ccc2c(c1)[C@@H](C(C)(C)C)C2, C15H22:

37
C15H22
C -3.6211 -1.1718 -0.1882
C -3.4343 0.3349 -0.0185
C -3.8355 0.7724 1.3891
C -2.0194 0.7570 -0.3483
C -1.7883 1.6450 -1.4056
C -0.5072 2.0779 -1.7674
C 0.5357 1.5677 -1.0195
C 0.3224 0.6878 0.0341
C -0.9401 0.2624 0.4024
C 1.8062 0.5791 0.3620
C 2.4688 -0.8002 0.2934
C 3.9830 -0.6187 0.3681
C 1.9966 -1.6200 1.4929
C 2.1007 -1.5411 -0.9902
C 2.0410 1.5783 -0.8362
H -4.6564 -1.4548 0.0040
H -2.9895 -1.7201 0.5121
H -3.3572 -1.4885 -1.1965
H -4.0941 0.8388 -0.7291
H -3.2092 0.2861 2.1380
H -3.7284 1.8495 1.5103
H -4.8719 0.5023 1.5940
H -2.6440 2.0093 -1.9610
H -0.3693 2.7681 -2.5887
H -1.1108 -0.4162 1.2289
H 2.0614 1.0364 1.3220
H 4.3523 -0.0378 -0.4780
H 4.2671 -0.1001 1.2852
H 4.4867 -1.5863 0.3572
H 2.2547 -1.1235 2.4298
H 0.9153 -1.7608 1.4674
H 2.4637 -2.6059 1.4920
H 2.5883 -2.5169 -1.0070
H 1.0241 -1.6975 -1.0588
H 2.4204 -0.9962 -1.8785
H 2.6155 1.1682 -1.6656
H 2.4726 2.5355 -0.5457

Rotational constants (GHz): 1.065, 0.363, 0.310